# Isomers, calculated (gas phase, 298.15 K, ±0.9 kJ/mol)

## C11H18ClN2PS

isomer,relative enthalpy (kJ/mol)
CP(C)[C@@H]1SCCN[C@H]2C[C@@H](Cl)[C@@H](C#N)[C@H]21,0
CP(C)[C@@H]1SCCN[C@@H]2C[C@H](Cl)[C@@H](C#N)[C@@H]12,4
CP(C)[C@@H]1SCCN[C@@H]2C[C@@H](Cl)[C@@H](C#N)[C@H]12,6
CP(C)[C@@H]1SCCN[C@H]2C[C@@H](Cl)[C@@H](C#N)[C@@H]21,19

## C6H11ClOSi

isomer,relative enthalpy (kJ/mol)
C=CO[C@@H](/C=C/[SiH3])CCl,0
C=CO[C@@H](/C=C\[SiH3])CCl,4